Reaction enthalpies from bond strengths (computed, isolated molecules, 298.15 K, bond dissociation enthalpies in kJ/mol, ±3 kJ/mol):

CC(=O)OCOC(=O)c1cccc(C(C)C)c1 + CCl -> CC(=O)OCOC(=O)c1cccc(C)c1 + CC(C)Cl; broken C-C in CC(=O)OCOC(=O)c1cccc(C(C)C)c1 425, C-Cl in CCl 350; formed C-C in CC(=O)OCOC(=O)c1cccc(C)c1 434, C-Cl in CC(C)Cl 357; ΔH 775 - 791 = -16 kJ/mol

CC(=O)OCOC(=O)c1cccc(C(F)(F)F)c1 + O -> CC(=O)OCOO + O=Cc1cccc(C(F)(F)F)c1; broken O-C in CC(=O)OCOC(=O)c1cccc(C(F)(F)F)c1 408, O-H in O 496; formed O-O in CC(=O)OCOO 184, C-H in O=Cc1cccc(C(F)(F)F)c1 382; ΔH 904 - 566 = 338 kJ/mol